# Acidities (computed, gas phase, 298.15 K, ±0.6 kcal/mol)

## C=Cc1cccc(C(=O)NCN)c1

ion formed,atom,deprotonation enthalpy (kcal/mol)
C=Cc1cccc(C(=O)[N-]CN)c1,N,348.6
C=Cc1cccc(C(=O)NC[NH-])c1,N,380.3

## C=Cc1cccc(C(=O)NCOC(C)=O)c1

ion formed,atom,deprotonation enthalpy (kcal/mol)
C=Cc1cccc(C(=O)[N-]COC(C)=O)c1,N,346.8
C=Cc1cccc(C(=O)NCOC([CH2-])=O)c1,C,359.2

## C=Cc1cccc(C(=O)NCOC)c1

ion formed,atom,deprotonation enthalpy (kcal/mol)
C=Cc1cccc(C(=O)[N-]COC)c1,N,348.1

## C=Cc1cccc(C(=O)NCS(C)(=O)=O)c1

ion formed,atom,deprotonation enthalpy (kcal/mol)
C=Cc1cccc(C(=O)[N-]CS(C)(=O)=O)c1,N,335.5
C=Cc1cccc(C(=O)NCS([CH2-])(=O)=O)c1,C,358.0
C=Cc1cccc(C(=O)N[CH-]S(C)(=O)=O)c1,C,358.1

## C=Cc1cccc(C(=O)NCSC)c1

ion formed,atom,deprotonation enthalpy (kcal/mol)
C=Cc1cccc(C(=O)[N-]CSC)c1,N,345.7

## C=Cc1cccc(C(=O)NC[N+](=O)[O-])c1

ion formed,atom,deprotonation enthalpy (kcal/mol)
C=Cc1cccc(C(=O)[N-]C[N+](=O)[O-])c1,N,337.2
C=Cc1cccc(C(=O)N[CH-][N+](=O)[O-])c1,C,341.2

## C=Cc1cccc(C(=O)NCc2ccccc2)c1

ion formed,atom,deprotonation enthalpy (kcal/mol)
C=Cc1cccc(C(=O)[N-]Cc2ccccc2)c1,N,347.6

## CC(=O)CNC(=O)c1cccc(C(=O)O)c1

ion formed,atom,deprotonation enthalpy (kcal/mol)
CC(=O)CNC(=O)c1cccc(C(=O)[O-])c1,O,332.8
CC(=O)C[N-]C(=O)c1cccc(C(=O)O)c1,N,341.3
CC(=O)[CH-]NC(=O)c1cccc(C(=O)O)c1,C,346.6
[CH2-]C(=O)CNC(=O)c1cccc(C(=O)O)c1,C,350.8

## CC(=O)CNC(=O)c1cccc(C(C)C)c1

ion formed,atom,deprotonation enthalpy (kcal/mol)
CC(=O)C[N-]C(=O)c1cccc(C(C)C)c1,N,345.9
CC(=O)[CH-]NC(=O)c1cccc(C(C)C)c1,C,349.9
[CH2-]C(=O)CNC(=O)c1cccc(C(C)C)c1,C,353.6

## CC(=O)CNC(=O)c1cccc(C(F)(F)F)c1

ion formed,atom,deprotonation enthalpy (kcal/mol)
CC(=O)C[N-]C(=O)c1cccc(C(F)(F)F)c1,N,339.6
CC(=O)[CH-]NC(=O)c1cccc(C(F)(F)F)c1,C,345.1
[CH2-]C(=O)CNC(=O)c1cccc(C(F)(F)F)c1,C,349.5

## CC(=O)CNC(=O)c1cccc(C(N)=O)c1

ion formed,atom,deprotonation enthalpy (kcal/mol)
CC(=O)C[N-]C(=O)c1cccc(C(N)=O)c1,N,340.2
[CH2-]C(=O)CNC(=O)c1cccc(C(N)=O)c1,C,344.3
CC(=O)[CH-]NC(=O)c1cccc(C(N)=O)c1,C,345.3
CC(=O)CNC(=O)c1cccc(C([NH-])=O)c1,N,346.9

## CC(=O)CNC(=O)c1cccc(C2CC2)c1

ion formed,atom,deprotonation enthalpy (kcal/mol)
CC(=O)C[N-]C(=O)c1cccc(C2CC2)c1,N,344.7
CC(=O)[CH-]NC(=O)c1cccc(C2CC2)c1,C,348.7
[CH2-]C(=O)CNC(=O)c1cccc(C2CC2)c1,C,353.6